**Geometry, computed (isolated molecules, Å, at the energy minimum)**

21
C7H10BNO2
H 2.9899 1.4911 -0.3204
C -2.0659 -0.0435 -0.7310
O 1.9760 1.5233 1.8475
H -2.9074 0.5016 -1.1296
O 2.1652 1.0120 -0.4308
B 1.4657 0.9433 0.7318
H 1.4189 1.4254 2.6246
N -0.8785 0.2543 3.1346
H -0.8450 0.3509 -2.5521
H -2.3297 -0.8990 -0.1245
C 0.2767 -1.3102 0.2068
H 1.2361 -1.7173 0.5213
C 0.0746 0.1575 0.6988
C 0.1359 -1.2436 -1.3186
H 1.0966 -1.0096 -1.7751
C -0.8206 -0.1006 -1.5719
H -0.9120 1.8438 -0.4210
C -0.5031 0.1861 2.0405
H -0.2152 -2.1922 -1.7246
C -0.8602 0.7677 -0.3455
H -0.4981 -1.9409 0.6393
SMILES: N#C[C@@]1(B(O)O)CC[C@H]2C[C@H]21